Binding of pairs of molecules, calculated (gas phase, best geometry found, against the relaxed molecules far apart, ±0.4 kJ/mol):

pair: interaction energy (kJ/mol), closest contact
C=C(O)CC=O with CBr (bromomethane): -19, O···H 2.38 Å